Computed positions (Å), a relaxed molecule. Atoms in the order of the SMILES, hydrogens last

**C=C[C@H]1C(=O)N[C@@H]1S**

atom x y z
C1 -1.060 -2.344 0.118
C2 -0.235 -1.411 -0.352
C3 -0.017 -0.095 0.301
C4 1.459 0.332 0.488
O5 2.406 -0.093 1.088
N6 1.285 1.412 -0.339
C7 -0.121 1.166 -0.612
S8 -1.284 2.465 -0.156
H9 -1.184 -3.290 -0.388
H10 -1.630 -2.183 1.023
H11 0.331 -1.599 -1.259
H12 -0.598 0.001 1.217
H13 1.896 2.167 -0.605
H14 -0.337 0.938 -1.654
H15 -0.916 2.530 1.130

Bonds of each atom but hydrogen, with their lengths:
C1: C2 1.331, H9 1.080, H10 1.082
C2: C1 1.331, C3 1.485, H11 1.086
C3: C2 1.485, C4 1.548, C7 1.560, H12 1.089
C4: C3 1.548, O5 1.199, N6 1.371
O5: C4 1.199
N6: C4 1.371, C7 1.453, H13 1.007
C7: C3 1.560, N6 1.453, S8 1.802, H14 1.088
S8: C7 1.802, H15 1.339

Angles: C1–C2–C3 124°, C2–C3–C4 116°, C2–C3–C7 117°, C4–C3–C7 85°, C3–C4–O5 136°, C3–C4–N6 91°, O5–C4–N6 133°, C4–N6–C7 96°, C3–C7–N6 88°, C3–C7–S8 119°, N6–C7–S8 117°